Computed vibrations (gas phase, harmonic):

O=C(S)C(=O)Cl, C2HClO2S:

Vibrational wavenumbers, cm⁻¹: 46, 216, 289, 357, 430, 430, 477, 606, 723, 781, 934, 1141, 1754, 1806, 2703
Zero-point energy: 18.1 kcal/mol
Entropy at 298.15 K (vibrations below 60 cm^-1 counted as 60): 339.0 J/(mol K)
Rotational constants (GHz): 4.892, 1.527, 1.164

O=S(=O)(N[C@H]1CCCSCC1)[C@H]1CCCN1, C10H20N2O2S2:

Vibrational wavenumbers, cm⁻¹: 30, 36, 58, 68, 98, 137, 181, 186, 222, 236, 246, 255, 277, 302, 310, 336, 380, 405, 426, 469, 500, 524, 552, 577, 607, 619, 672, 709, 730, 764, 828, 836, 852, 890, 895, 897, 930, 937, 962, 969, 975, 989, 1037, 1058, 1064, 1090, 1099, 1106, 1143, 1149, 1165, 1177, 1187, 1219, 1225, 1233, 1245, 1257, 1274, 1289, 1304, 1313, 1330, 1331, 1338, 1353, 1358, 1371, 1386, 1389, 1397, 1402, 1450, 1456, 1462, 1469, 1484, 1489, 1492, 1497, 1502, 1535, 2998, 3012, 3015, 3028, 3035, 3052, 3059, 3076, 3077, 3079, 3080, 3096, 3100, 3102, 3108, 3112, 3124, 3139, 3563, 3595
Zero-point energy: 195.1 kcal/mol
Entropy at 298.15 K (vibrations below 60 cm^-1 counted as 60): 535.1 J/(mol K)
Rotational constants (GHz): 0.737, 0.268, 0.241

O=S(=O)(N[C@H]1CCCSCC1)[C@@H]1CCCN1, C10H20N2O2S2:

Vibrational wavenumbers, cm⁻¹: 26, 34, 41, 71, 94, 104, 131, 151, 182, 216, 244, 263, 279, 282, 311, 357, 375, 396, 431, 452, 487, 546, 560, 600, 629, 653, 674, 715, 743, 781, 812, 827, 848, 870, 883, 916, 923, 937, 957, 970, 983, 995, 1044, 1063, 1083, 1093, 1101, 1107, 1141, 1155, 1159, 1173, 1202, 1215, 1237, 1243, 1256, 1259, 1274, 1282, 1307, 1311, 1328, 1330, 1337, 1343, 1356, 1367, 1383, 1385, 1396, 1409, 1453, 1455, 1466, 1478, 1488, 1493, 1494, 1506, 1509, 1538, 3023, 3030, 3037, 3046, 3046, 3052, 3054, 3062, 3074, 3077, 3078, 3086, 3089, 3102, 3105, 3107, 3126, 3142, 3556, 3561
Zero-point energy: 195.0 kcal/mol
Entropy at 298.15 K (vibrations below 60 cm^-1 counted as 60): 543.7 J/(mol K)
Rotational constants (GHz): 1.146, 0.200, 0.186

C/N=C(/CCCl)C(F)(F)F, C5H7ClF3N:

Vibrational wavenumbers, cm⁻¹: 24, 74, 100, 113, 130, 204, 248, 261, 277, 318, 366, 485, 503, 583, 640, 670, 767, 785, 810, 1007, 1018, 1090, 1107, 1122, 1170, 1182, 1198, 1234, 1263, 1312, 1324, 1406, 1448, 1477, 1498, 1498, 1519, 1740, 3053, 3054, 3092, 3116, 3126, 3142, 3179
Zero-point energy: 76.8 kcal/mol
Entropy at 298.15 K (vibrations below 60 cm^-1 counted as 60): 434.1 J/(mol K)
Rotational constants (GHz): 1.929, 0.552, 0.468

O=C(O)CC(=S)CCc1ccccc1, C11H12O2S:

Vibrational wavenumbers, cm⁻¹: 28, 33, 43, 54, 71, 120, 147, 191, 310, 323, 352, 362, 412, 435, 501, 515, 544, 591, 628, 656, 670, 713, 754, 776, 778, 862, 872, 900, 931, 958, 975, 990, 1007, 1016, 1019, 1050, 1094, 1135, 1147, 1162, 1174, 1199, 1209, 1231, 1250, 1290, 1319, 1338, 1354, 1366, 1377, 1406, 1450, 1486, 1490, 1498, 1533, 1631, 1653, 1813, 3032, 3049, 3064, 3102, 3123, 3126, 3166, 3174, 3187, 3196, 3208, 3768
Zero-point energy: 130.6 kcal/mol
Entropy at 298.15 K (vibrations below 60 cm^-1 counted as 60): 489.9 J/(mol K)
Rotational constants (GHz): 0.777, 0.448, 0.363

C1CNCC[C@H]2NCCC[C@H]2C1, C10H20N2:

Vibrational wavenumbers, cm⁻¹: 112, 119, 144, 194, 212, 260, 310, 321, 364, 367, 422, 440, 476, 483, 504, 554, 616, 716, 752, 768, 786, 851, 855, 884, 896, 926, 940, 971, 994, 1013, 1028, 1050, 1055, 1087, 1106, 1124, 1144, 1157, 1182, 1189, 1199, 1208, 1239, 1262, 1270, 1277, 1299, 1315, 1325, 1348, 1350, 1368, 1377, 1383, 1386, 1393, 1401, 1415, 1422, 1428, 1479, 1480, 1484, 1486, 1494, 1496, 1506, 1508, 1514, 1515, 2932, 2952, 2961, 3003, 3010, 3018, 3024, 3036, 3045, 3048, 3054, 3063, 3068, 3073, 3076, 3079, 3086, 3087, 3527, 3564
Zero-point energy: 188.3 kcal/mol
Entropy at 298.15 K (vibrations below 60 cm^-1 counted as 60): 417.8 J/(mol K)
Rotational constants (GHz): 1.613, 0.714, 0.558